Calculated bond strengths (gas phase, 298.15 K, some bonds left out, from a machine-learned potential, ±2 kJ/mol)

COC(=O)c1ccc2cc(C3CC3)oc2c1

| bond | radicals formed | bond dissociation enthalpy (kJ/mol) |
| --- | --- | --- |
| C-C | COC(=O)c1ccc2c[c]oc2c1 + [CH]1CC1 | 514.3 |
| C-H | COC(=O)c1ccc2[c]c(C3CC3)oc2c1 + [H] | 504.0 |
| C-H | COC(=O)c1[c]c2oc(C3CC3)cc2cc1 + [H] | 488.8 |
| C-H | COC(=O)c1[c]cc2cc(C3CC3)oc2c1 + [H] | 477.2 |
| C-H | COC(=O)c1c[c]c2cc(C3CC3)oc2c1 + [H] | 475.3 |
| C-C | CO[C]=O + [c]1ccc2cc(C3CC3)oc2c1 | 458.9 |
| C-H | COC(=O)c1ccc2cc(C3[CH]C3)oc2c1 + [H] | 455.8 |
| C-O | C[O] + O=[C]c1ccc2cc(C3CC3)oc2c1 | 418.8 |
| C-H | [CH2]OC(=O)c1ccc2cc(C3CC3)oc2c1 + [H] | 414.3 |
| C-H | COC(=O)c1ccc2cc([C]3CC3)oc2c1 + [H] | 402.3 |
| C-O | [CH3] + [O]C(=O)c1ccc2cc(C3CC3)oc2c1 | 364.1 |

COC(=O)C=C(C)S

| bond | radicals formed | bond dissociation enthalpy (kJ/mol) |
| --- | --- | --- |
| C-H | COC(=O)[C]=C(C)S + [H] | 469.8 |
| C-C | CO[C]=O + [CH]=C(C)S | 457.7 |
| C-O | C[O] + CC(S)=C[C]=O | 424.3 |
| C-C | COC(=O)C=[C]S + [CH3] | 418.0 |
| C-H | [CH2]OC(=O)C=C(C)S + [H] | 413.9 |
| C-H | [CH2]C(S)=CC(=O)OC + [H] | 375.7 |
| C-O | [CH3] + CC(S)=CC([O])=O | 370.9 |
| C-S | C[C]=CC(=O)OC + [SH] | 367.2 |
| S-H | COC(=O)C=C(C)[S] + [H] | 356.7 |

COC(=O)c1cccc2ccc(S(C)(=O)=O)cc12

| bond | radicals formed | bond dissociation enthalpy (kJ/mol) |
| --- | --- | --- |
| C-H | COC(=O)c1cccc2c[c]c(S(C)(=O)=O)cc12 + [H] | 480.4 |
| C-H | COC(=O)c1[c]ccc2ccc(S(C)(=O)=O)cc12 + [H] | 474.7 |
| C-H | COC(=O)c1cccc2[c]cc(S(C)(=O)=O)cc12 + [H] | 474.6 |
| C-H | COC(=O)c1cc[c]c2ccc(S(C)(=O)=O)cc12 + [H] | 474.4 |
| C-H | COC(=O)c1c[c]cc2ccc(S(C)(=O)=O)cc12 + [H] | 473.9 |
| C-H | COC(=O)c1cccc2ccc(S(C)(=O)=O)[c]c12 + [H] | 472.3 |
| C-C | CO[C]=O + CS(=O)(=O)c1ccc2ccc[c]c2c1 | 441.5 |
| C-H | [CH2]S(=O)(=O)c1ccc2cccc(C(=O)OC)c2c1 + [H] | 436.2 |
| C-H | [CH2]OC(=O)c1cccc2ccc(S(C)(=O)=O)cc12 + [H] | 416.0 |
| C-O | C[O] + CS(=O)(=O)c1ccc2cccc([C]=O)c2c1 | 415.5 |
| C-O | [CH3] + CS(=O)(=O)c1ccc2cccc(C([O])=O)c2c1 | 366.7 |
| C-S | COC(=O)c1cccc2cc[c]cc12 + C[S](=O)=O | 346.7 |
| C-S | COC(=O)c1cccc2ccc([S](=O)=O)cc12 + [CH3] | 300.8 |

COC(=O)CCC(C)C=O

| bond | radicals formed | bond dissociation enthalpy (kJ/mol) |
| --- | --- | --- |
| C-H | [CH2]C(C=O)CCC(=O)OC + [H] | 426.3 |
| C-O | C[O] + CC(C=O)CC[C]=O | 420.6 |
| C-H | COC(=O)C[CH]C(C)C=O + [H] | 418.3 |
| C-H | [CH2]OC(=O)CCC(C)C=O + [H] | 415.7 |
| C-C | CO[C]=O + [CH2]CC(C)C=O | 397.5 |
| C-H | COC(=O)[CH]CC(C)C=O + [H] | 396.8 |
| C-H | COC(=O)CCC(C)[C]=O + [H] | 373.9 |
| C-O | [CH3] + CC(C=O)CCC([O])=O | 367.5 |
| C-H | COC(=O)CC[C](C)C=O + [H] | 364.3 |
| C-C | [CH2]C(=O)OC + [CH2]C(C)C=O | 363.8 |
| C-C | C[CH]CCC(=O)OC + [CH]=O | 347.6 |
| C-C | COC(=O)CC[CH]C=O + [CH3] | 335.2 |
| C-C | [CH2]CC(=O)OC + C[CH]C=O | 332.4 |

CSC1(NN)CCCC1

| bond | radicals formed | bond dissociation enthalpy (kJ/mol) |
| --- | --- | --- |
| C-H | CSC1(NN)C[CH]CC1 + [H] | 404.9 |
| C-H | CSC1(NN)[CH]CCC1 + [H] | 401.7 |
| C-H | [CH2]SC1(NN)CCCC1 + [H] | 392.5 |
| N-H | CSC1(N[NH])CCCC1 + [H] | 347.9 |
| N-H | CSC1([N]N)CCCC1 + [H] | 332.0 |
| C-S | [CH3] + NNC1([S])CCCC1 | 309.8 |
| C-S | C[S] + NN[C]1CCCC1 | 285.9 |
| N-N | CSC1([NH])CCCC1 + [NH2] | 274.5 |
| C-N | CS[C]1CCCC1 + [NH]N | 264.2 |

[SiH3]C1=CCCC1

| bond | radicals formed | bond dissociation enthalpy (kJ/mol) |
| --- | --- | --- |
| C-H | [SiH3]C1=[C]CCC1 + [H] | 472.0 |
| C-Si | [SiH3] + [C]1=CCCC1 | 423.5 |
| C-H | [SiH3]C1=CC[CH]C1 + [H] | 404.7 |
| Si-H | [SiH2]C1=CCCC1 + [H] | 377.9 |
| C-H | [SiH3]C1=CCC[CH]1 + [H] | 357.7 |
| C-H | [SiH3]C1=C[CH]CC1 + [H] | 348.0 |

N#CCC(O)(O)c1ccc([N+](=O)[O-])cc1

| bond | radicals formed | bond dissociation enthalpy (kJ/mol) |
| --- | --- | --- |
| C-C | [C]#N + [CH2]C(O)(O)c1ccc([N+](=O)[O-])cc1 | 505.5 |
| C-H | N#CCC(O)(O)c1c[c]c([N+](=O)[O-])cc1 + [H] | 484.0 |
| C-H | N#CCC(O)(O)c1[c]cc([N+](=O)[O-])cc1 + [H] | 477.1 |
| O-H | N#CCC([O])(O)c1ccc([N+](=O)[O-])cc1 + [H] | 459.0 |
| C-C | N#CC[C](O)O + O=[N+]([O-])c1cc[c]cc1 | 420.6 |
| C-H | N#C[CH]C(O)(O)c1ccc([N+](=O)[O-])cc1 + [H] | 401.0 |
| C-O | N#CC[C](O)c1ccc([N+](=O)[O-])cc1 + [OH] | 369.1 |
| C-C | [CH2]C#N + O=[N+]([O-])c1ccc([C](O)O)cc1 | 283.3 |

O=C(O)C(=O)CC(F)F

| bond | radicals formed | bond dissociation enthalpy (kJ/mol) |
| --- | --- | --- |
| C-F | O=C(O)C(=O)C[CH]F + [F] | 500.2 |
| C-O | O=[C]C(=O)CC(F)F + [OH] | 450.9 |
| C-H | O=C(O)C(=O)C[C](F)F + [H] | 426.9 |
| C-H | O=C(O)C(=O)[CH]C(F)F + [H] | 397.4 |
| C-C | O=[C]C(=O)O + [CH2]C(F)F | 364.4 |
| C-C | [CH2]C(=O)C(=O)O + F[CH]F | 357.2 |
| C-C | O=[C]O + O=[C]CC(F)F | 338.1 |